**Geometry (calculated, isolated molecules, Å, at the energy minimum)**

**C=C(C)/C=C\N(C)Cc1cccs1, C11H15NS**

Rotational constants (GHz): 1.267, 0.415, 0.359

28
C=C(C)/C=C\N(C)Cc1cccs1 C11H15NS
C 1.1506 -3.9414 -0.6392
C -0.0262 -4.0232 0.0464
H 1.5279 0.4110 2.9103
H 1.7901 0.0703 -0.7408
C -2.2603 0.8388 -0.2772
H -0.4678 3.5546 0.5094
H 2.4814 -2.3058 -1.3308
H 0.0443 0.2218 -0.9588
C -2.1485 3.0099 -1.4706
C 0.7100 -1.6838 -0.2808
C 0.4156 1.7804 1.0289
H -2.4041 3.9582 -0.9950
H 1.7477 -1.0816 1.9974
S -0.6237 -2.4729 0.4667
H 2.7098 0.3498 1.5821
C 1.7247 0.0029 1.9222
H 1.6967 -4.8028 -0.9908
H -0.5680 -4.9076 0.3350
C -1.6564 2.0237 -0.4491
H -3.0286 2.6349 -1.9882
H -1.3732 3.2215 -2.2086
C -0.5322 2.4812 0.3752
C 1.5736 -2.5946 -0.8217
H 1.0835 2.3420 1.6748
C 0.8133 -0.1925 -0.3113
H -3.1149 0.5606 -0.8784
N 0.6610 0.4027 1.0144
H -1.9263 0.1420 0.4785

**C=C(C)CN(C)/C=C\C=O, C8H13NO**

Rotational constants (GHz): 2.844, 0.614, 0.594

23
C=C(C)CN(C)/C=C\C=O C8H13NO
H 0.0964 2.2857 0.0695
C 0.2614 1.5018 -0.6659
C 1.3373 -0.7016 -0.6747
H -1.3857 -1.2471 -0.0088
C 0.9287 -0.2648 -3.1648
H 0.3147 0.6323 -3.0038
H 0.8624 1.1351 1.9345
H -1.1717 1.7222 2.8516
C -1.5099 -1.2516 1.0753
O 1.1255 -0.6479 -4.3069
C -1.6297 0.8381 2.4283
H -1.0040 -2.1450 1.4468
C 0.5409 0.2268 1.4221
H -2.6779 0.6724 2.6351
H 1.1347 -0.6049 1.8049
C 1.4475 -0.9681 -2.0077
H 0.9517 1.8667 -1.4247
H 1.9851 -1.8729 -2.2562
C -0.9223 -0.0178 1.6895
H -2.5700 -1.3360 1.3017
N 0.8336 0.3572 0.0024
H -0.6962 1.2705 -1.1406
H 1.7474 -1.4512 -0.0076

**C=C(C)CN(C)/C=C/CC#N, C9H14N2**

Rotational constants (GHz): 1.885, 0.581, 0.501

25
C=C(C)CN(C)/C=C/CC#N C9H14N2
H -2.0004 -1.8094 0.7566
C -0.9065 1.5858 -1.1770
C -1.1424 -1.2579 1.1338
N 4.1072 0.9670 -0.3671
H 1.6650 -0.3553 -0.4831
H -1.4918 -0.2881 1.5091
H -3.4702 1.0239 -1.9358
C 3.5505 0.7412 0.6206
H 2.7384 1.3749 2.4166
H 0.8284 -0.2592 2.4708
N -0.1692 -1.1219 0.0777
C 1.0237 -0.5096 0.3774
C -0.7038 -0.9620 -1.2668
H -0.5490 1.6441 -0.1476
C 2.8163 0.4450 1.8506
H -3.2938 -0.8164 -1.9702
H -1.2849 -1.8511 -1.5162
H 0.1467 -0.9172 -1.9502
H -1.5953 2.4091 -1.3526
H -0.7080 -1.8128 1.9645
C -1.5643 0.2651 -1.4392
H -0.0331 1.7182 -1.8186
C 1.4494 -0.1353 1.5954
H 3.4317 -0.2308 2.4485
C -2.8445 0.1527 -1.7973

**C=C(C)CN(C)/C=C\CC#N, C9H14N2**

Rotational constants (GHz): 1.191, 0.962, 0.636

25
C=C(C)CN(C)/C=C\CC#N C9H14N2
C 2.2049 0.0408 -1.7158
H 2.2861 0.3171 -2.7642
H -1.7242 1.4403 2.7090
H 2.6131 0.8511 -1.1083
C -0.6863 2.0974 0.8617
C -0.2389 -0.1165 -2.1831
H -1.3180 2.9856 0.8468
C 0.7820 -0.2341 -1.3340
H -1.2521 -0.3142 -1.8611
H -1.8874 -0.8605 2.2610
H 1.0133 0.1230 0.7542
H -0.5619 -2.9615 1.1074
H 2.8306 -0.8362 -1.5399
C 0.6708 2.5284 1.2171
H -0.0755 0.1815 -3.2093
C -1.1211 -2.3393 0.3982
H -0.6517 1.7058 -0.1560
C -1.2670 1.0754 1.8014
C -1.3235 -0.2455 1.5674
N 1.7505 2.8400 1.4912
C 0.5979 -0.6477 0.1030
H -2.1856 -2.4674 0.5785
N -0.7667 -0.9375 0.5040
H 1.2170 -1.5378 0.2812
H -0.9063 -2.6879 -0.6104

**C=C(C)CN(C)/C=C\Cl, C7H12ClN**

Rotational constants (GHz): 2.644, 0.691, 0.672

21
C=C(C)CN(C)/C=C\Cl C7H12ClN
H -0.3819 1.3153 2.0852
Cl -1.3339 1.5914 -3.0280
N -0.6285 -0.6842 -0.6455
H -1.0355 -1.1398 1.3295
C 0.3912 -0.6828 -1.6761
C -0.1666 -1.1065 0.6689
H 1.0171 -1.5612 -1.5266
H 2.8596 -0.0324 1.9871
C 0.5015 1.2345 1.4486
H -2.3768 0.0315 0.1558
H 1.3106 1.7999 1.9053
H 0.2310 -2.1196 0.5878
C 2.0978 -0.6711 1.5611
H 2.3525 -1.7094 1.3959
C -2.1357 1.0664 -1.5833
C 0.8876 -0.2004 1.2556
H 1.0311 0.2028 -1.6437
H -3.0829 1.5527 -1.4282
C -1.7115 0.1572 -0.6907
H -0.0716 -0.7452 -2.6548
H 0.2448 1.7009 0.4960

**C=C(C)CN(C)/C=C\OC, C8H15NO**

Rotational constants (GHz): 1.801, 0.962, 0.719

25
C=C(C)CN(C)/C=C\OC C8H15NO
H 2.0748 -2.9481 1.0379
H 0.1283 3.0622 -2.7500
O 0.3116 1.9739 -0.9970
C 1.0372 -1.1417 0.6946
H -2.6317 0.6858 -0.1127
H -1.4722 -1.1162 2.6457
H -1.6544 2.0673 -1.6928
H 0.6845 1.3844 -2.9495
N -1.0263 0.1882 1.0920
C 0.4110 0.0887 1.3064
C 0.7401 2.2698 -2.3120
H 0.5823 0.0698 2.3849
H 1.6530 -1.9548 2.5398
H 1.4733 -0.4350 -1.2749
C -1.5616 0.8139 -0.0201
C -1.0127 1.6111 -0.9498
H -1.6587 -1.8485 1.0486
H 0.8723 0.9854 0.9019
C 1.6164 -2.0657 1.4640
H -0.0750 -1.2364 -1.1369
H 1.7698 2.6073 -2.2441
C -1.7891 -0.9231 1.6213
H 1.4120 -2.2026 -1.1329
H -2.8462 -0.6646 1.6324
C 0.9613 -1.2710 -0.7967